A distorted molecule: calculated positions (Å) and forces (eV/Å, ±0.009); atoms in the order of the SMILES, hydrogens last

**C=C[C@H](S/C=C/[N+](=O)[O-])C(F)F**

Energy above the relaxed shape: 11.292 eV

atom x y z Fx Fy Fz
C1 0.868 1.209 2.014 -6.475 -0.657 -5.416
C2 -0.338 0.186 1.930 23.599 6.018 13.346
C3 -1.273 -0.065 1.288 -17.519 -0.706 -14.630
S4 -1.091 -1.492 -0.064 0.927 0.705 -0.042
C5 0.420 -1.038 -0.935 -2.994 0.439 1.865
C6 0.802 -1.627 -2.102 -2.516 3.860 6.556
N7 1.973 -1.183 -2.373 7.625 -5.920 -11.938
O8 2.816 -0.509 -2.024 2.371 7.557 7.536
O9 2.611 -1.805 -3.488 -4.373 -1.445 0.499
C10 -1.777 1.455 0.273 -3.066 -11.172 -3.913
F11 -1.128 1.561 -0.807 2.864 2.087 -0.984
F12 -3.053 0.986 -0.335 1.200 0.967 2.028
H13 0.535 1.852 1.003 1.864 -0.495 2.980
H14 1.809 1.393 2.567 -1.093 -0.763 -0.189
H15 0.081 -0.603 2.473 -0.050 -1.572 1.843
H16 -2.203 -0.290 1.847 0.175 -0.369 -0.735
H17 0.914 -0.166 -0.458 0.160 -0.812 -0.563
H18 0.324 -2.394 -2.468 -1.678 -3.718 -2.691
H19 -2.007 1.984 1.024 -1.021 5.998 4.445

Bond to hydrogen, length, relaxed length, force on H away from its neighbour:
C1–H13 1.244 1.082 -3.178
C1–H14 1.107 1.079 -1.150
C2–H15 1.045 1.083 2.124
C3–H16 1.108 1.093 -0.443
C5–H17 1.110 1.082 -0.809
C6–H18 0.975 1.077 4.757
C10–H19 0.947 1.090 7.124